## Computed conformers (gas phase, atoms numbered as in the SMILES, hydrogens last, from a machine-learned potential, ±0.4 kJ/mol)

### C[C@@H](/N=N/c1nccs1)[C@@H]1CC[C@H](OCc2cnnnc2)C1

conformer,shape,energy above the lowest (kJ/mol)
1,C1-C2-N3-N4 -139°; N3-N4-C5-N6 173°; C1-C2-C10-C11 -64°; C12-C13-O14-C15 172°; C13-O14-C15-C16 -170°,0.00
2,C1-C2-N3-N4 -123°; N3-N4-C5-N6 17°; C1-C2-C10-C11 -68°; C12-C13-O14-C15 64°; C13-O14-C15-C16 179°,22.03
3,C1-C2-N3-N4 -122°; N3-N4-C5-N6 180°; C1-C2-C10-C11 180°; C12-C13-O14-C15 171°; C13-O14-C15-C16 85°,29.09
4,C1-C2-N3-N4 -101°; N3-N4-C5-N6 19°; C1-C2-C10-C11 -55°; C12-C13-O14-C15 -54°; C13-O14-C15-C16 -166°,29.77
5,C1-C2-N3-N4 -118°; N3-N4-C5-N6 21°; C1-C2-C10-C11 -179°; C12-C13-O14-C15 70°; C13-O14-C15-C16 72°,43.71

### C[C@@H](/N=N/c1nccs1)[C@H]1CC[C@@H](OCc2cnnnc2)C1

conformer,shape,energy above the lowest (kJ/mol)
1,C1-C2-N3-N4 29°; N3-N4-C5-N6 -174°; C1-C2-C10-C11 176°; C12-C13-O14-C15 -171°; C13-O14-C15-C16 170°,0.00
2,C1-C2-N3-N4 23°; N3-N4-C5-N6 -177°; C1-C2-C10-C11 176°; C12-C13-O14-C15 -66°; C13-O14-C15-C16 -157°,9.89
3,C1-C2-N3-N4 -120°; N3-N4-C5-N6 -179°; C1-C2-C10-C11 62°; C12-C13-O14-C15 -81°; C13-O14-C15-C16 -75°,20.74
4,C1-C2-N3-N4 -6°; N3-N4-C5-N6 -19°; C1-C2-C10-C11 172°; C12-C13-O14-C15 -79°; C13-O14-C15-C16 176°,25.39
5,C1-C2-N3-N4 2°; N3-N4-C5-N6 2°; C1-C2-C10-C11 169°; C12-C13-O14-C15 50°; C13-O14-C15-C16 162°,30.74

### C[C@@H](NC#N)c1cc2c(cn1)CCC2

conformer,shape,energy above the lowest (kJ/mol)
1,C1-C2-N3-C4 -53°; C1-C2-C6-C7 90°,0.00
2,C1-C2-N3-C4 -163°; C1-C2-C6-C7 106°,1.90
3,C1-C2-N3-C4 -164°; C1-C2-C6-C7 109°,1.97
4,C1-C2-N3-C4 -66°; C1-C2-C6-C7 25°,2.08
5,C1-C2-N3-C4 54°; C1-C2-C6-C7 4°,5.04

### C[C@@H](N/C(=N/c1nccc(S)n1)c1ncon1)[C@@H](F)S(C)(=O)=O

conformer,shape,energy above the lowest (kJ/mol)
1,C1-C2-N3-C4 -165°; C2-N3-C4-N5 0°; C4-N5-C6-N7 112°; C9-C10-S11-H31 179°; N3-C4-C13-N14 -8°,0.00
2,C1-C2-N3-C4 67°; C2-N3-C4-N5 -5°; C4-N5-C6-N7 50°; C9-C10-S11-H31 -179°; N3-C4-C13-N14 -149°,1.08
3,C1-C2-N3-C4 -163°; C2-N3-C4-N5 -4°; C4-N5-C6-N7 139°; C9-C10-S11-H31 178°; N3-C4-C13-N14 144°,1.09
4,C1-C2-N3-C4 -87°; C2-N3-C4-N5 2°; C4-N5-C6-N7 46°; C9-C10-S11-H31 -179°; N3-C4-C13-N14 -144°; hydrogen bond N3-H···O23 2.08 Å,2.33
5,C1-C2-N3-C4 -164°; C2-N3-C4-N5 2°; C4-N5-C6-N7 -88°; C9-C10-S11-H31 179°; N3-C4-C13-N14 0°,4.82

### C[C@@H](N/C(=N/c1nccc(S)n1)c1ncon1)[C@H](F)S(C)(=O)=O

conformer,shape,energy above the lowest (kJ/mol)
1,C1-C2-N3-C4 -164°; C2-N3-C4-N5 7°; C4-N5-C6-N7 -68°; C9-C10-S11-H31 0°; N3-C4-C13-N14 -12°,0.00
2,C1-C2-N3-C4 -134°; C2-N3-C4-N5 11°; C4-N5-C6-N7 133°; C9-C10-S11-H31 179°; N3-C4-C13-N14 150°,1.30
3,C1-C2-N3-C4 -87°; C2-N3-C4-N5 -11°; C4-N5-C6-N7 -81°; C9-C10-S11-H31 180°; N3-C4-C13-N14 -13°; hydrogen bond N3-H···O22 2.20 Å,2.80
4,C1-C2-N3-C4 67°; C2-N3-C4-N5 -4°; C4-N5-C6-N7 81°; C9-C10-S11-H31 -179°; N3-C4-C13-N14 1°,4.84
5,C1-C2-N3-C4 -82°; C2-N3-C4-N5 11°; C4-N5-C6-N7 77°; C9-C10-S11-H31 -180°; N3-C4-C13-N14 14°,12.64

### C[C@@H](N/C(=N\c1nccc(S)n1)c1ncon1)[C@@H](F)S(C)(=O)=O

conformer,shape,energy above the lowest (kJ/mol)
1,C1-C2-N3-C4 -174°; C2-N3-C4-N5 13°; C4-N5-C6-N7 64°; C9-C10-S11-H31 170°; N3-C4-C13-N14 6°; hydrogen bond N3-H···N14 2.18 Å,0.00
2,C1-C2-N3-C4 -178°; C2-N3-C4-N5 20°; C4-N5-C6-N7 -116°; C9-C10-S11-H31 -178°; N3-C4-C13-N14 6°; hydrogen bond N3-H···N14 2.18 Å,2.54
3,C1-C2-N3-C4 -123°; C2-N3-C4-N5 -20°; C4-N5-C6-N7 121°; C9-C10-S11-H31 170°; N3-C4-C13-N14 172°,3.75
4,C1-C2-N3-C4 -168°; C2-N3-C4-N5 -138°; C4-N5-C6-N7 131°; C9-C10-S11-H31 177°; N3-C4-C13-N14 -161°; hydrogen bond N3-H···N12 2.11 Å; hydrogen bond N3-H···O23 2.29 Å,14.45
5,C1-C2-N3-C4 -122°; C2-N3-C4-N5 19°; C4-N5-C6-N7 -123°; C9-C10-S11-H31 -177°; N3-C4-C13-N14 -167°; hydrogen bond N3-H···O22 2.09 Å,17.15